## Bond dissociation enthalpies (computed, isolated molecules, 298.15 K, some bonds left out, from a machine-learned potential, ±0.6 kcal/mol)

### CSc1cccc(NC(=O)COC(C)=O)c1

| bond | radicals formed | bond dissociation enthalpy (kcal/mol) |
| --- | --- | --- |
| C-S | methyl radical ([CH3]) + CC(=O)OCC(=O)Nc1cccc([S])c1 | 68.2 |
| C-S | C[S] + CC(=O)OCC(=O)Nc1c[c]ccc1 | 87.1 |
| C-N | CSc1c[c]ccc1 + CC(=O)OCC([NH])=O | 112.2 |
| C-N | CSc1cccc([NH])c1 + CC(=O)OC[C]=O | 85.4 |
| C-C | CSc1cccc(N[C]=O)c1 + [CH2]OC(C)=O | 86.3 |
| C-O | [CH2]C(=O)Nc1cccc(SC)c1 + CC([O])=O | 84.0 |
| C-O | CSc1cccc(NC(=O)C[O])c1 + acetyl radical (C[C]=O) | 97.8 |
| C-C | CSc1cccc(NC(=O)CO[C]=O)c1 + methyl radical ([CH3]) | 95.3 |
| C-H | [CH2]Sc1cccc(NC(=O)COC(C)=O)c1 + hydrogen atom ([H]) | 94.8 |
| C-H | CSc1[c]ccc(NC(=O)COC(C)=O)c1 + hydrogen atom ([H]) | 114.1 |
| C-H | CSc1c[c]cc(NC(=O)COC(C)=O)c1 + hydrogen atom ([H]) | 112.8 |
| C-H | CSc1cc[c]c(NC(=O)COC(C)=O)c1 + hydrogen atom ([H]) | 113.9 |
| N-H | CSc1cccc([N]C(=O)COC(C)=O)c1 + hydrogen atom ([H]) | 95.8 |
| C-H | CSc1cccc(NC(=O)[CH]OC(C)=O)c1 + hydrogen atom ([H]) | 92.4 |
| C-H | [CH2]C(=O)OCC(=O)Nc1cccc(SC)c1 + hydrogen atom ([H]) | 98.7 |
| C-H | CSc1[c]c(NC(=O)COC(C)=O)ccc1 + hydrogen atom ([H]) | 112.3 |

### Nc1cccc2cc(Cc3ccccc3)[nH]c12

| bond | radicals formed | bond dissociation enthalpy (kcal/mol) |
| --- | --- | --- |
| C-N | amino radical ([NH2]) + [c]1cccc2cc(Cc3ccccc3)[nH]c12 | 103.7 |
| C-C | Nc1cccc2c[c][nH]c12 + benzyl radical ([CH2]c1ccccc1) | 99.2 |
| C-C | [CH2]c1cc2cccc(N)c2[nH]1 + phenyl radical ([c]1ccccc1) | 88.6 |
| N-H | [NH]c1cccc2cc(Cc3ccccc3)[nH]c12 + hydrogen atom ([H]) | 84.5 |
| C-H | Nc1[c]ccc2cc(Cc3ccccc3)[nH]c12 + hydrogen atom ([H]) | 113.5 |
| C-H | Nc1c[c]cc2cc(Cc3ccccc3)[nH]c12 + hydrogen atom ([H]) | 112.7 |
| C-H | Nc1cc[c]c2cc(Cc3ccccc3)[nH]c12 + hydrogen atom ([H]) | 113.7 |
| C-H | Nc1cccc2[c]c(Cc3ccccc3)[nH]c12 + hydrogen atom ([H]) | 119.6 |
| C-H | Nc1cccc2cc([CH]c3ccccc3)[nH]c12 + hydrogen atom ([H]) | 79.8 |
| C-H | Nc1cccc2cc(Cc3[c]cccc3)[nH]c12 + hydrogen atom ([H]) | 112.7 |
| C-H | Nc1cccc2cc(Cc3c[c]ccc3)[nH]c12 + hydrogen atom ([H]) | 112.6 |
| C-H | Nc1cccc2cc(Cc3cc[c]cc3)[nH]c12 + hydrogen atom ([H]) | 112.9 |
| N-H | Nc1cccc2c1[N]C(Cc1ccccc1)=C2 + hydrogen atom ([H]) | 86.5 |

### O=CC=CC(O)C1CCC1

| bond | radicals formed | bond dissociation enthalpy (kcal/mol) |
| --- | --- | --- |
| C-C | formyl radical ([CH]=O) + [CH]=CC(O)C1CCC1 | 98.0 |
| C-C | [CH]=CC=O + O[CH]C1CCC1 | 98.4 |
| C-O | O=CC=C[CH]C1CCC1 + hydroxyl radical ([OH]) | 78.6 |
| C-C | O=CC=C[CH]O + [CH]1CCC1 | 60.6 |
| C-H | O=[C]C=CC(O)C1CCC1 + hydrogen atom ([H]) | 90.3 |
| C-H | O=C[C]=CC(O)C1CCC1 + hydrogen atom ([H]) | 109.7 |
| C-H | O=CC=[C]C(O)C1CCC1 + hydrogen atom ([H]) | 108.5 |
| C-H | O=CC=C[C](O)C1CCC1 + hydrogen atom ([H]) | 66.5 |
| O-H | [O]C(C=CC=O)C1CCC1 + hydrogen atom ([H]) | 106.2 |
| C-H | O=CC=CC(O)[C]1CCC1 + hydrogen atom ([H]) | 99.3 |
| C-H | O=CC=CC(O)C1[CH]CC1 + hydrogen atom ([H]) | 100.6 |
| C-H | O=CC=CC(O)C1C[CH]C1 + hydrogen atom ([H]) | 100.2 |

### O=[N+]([O-])c1nc(S)cs1

| bond | radicals formed | bond dissociation enthalpy (kcal/mol) |
| --- | --- | --- |
| C-S | O=[N+]([O-])c1n[c]cs1 + sulfanyl radical ([SH]) | 89.9 |
| S-H | O=[N+]([O-])c1nc([S])cs1 + hydrogen atom ([H]) | 81.9 |
| C-H | O=[N+]([O-])c1nc(S)[c]s1 + hydrogen atom ([H]) | 119.2 |

### CC1COC2CCCCC2C1

| bond | radicals formed | bond dissociation enthalpy (kcal/mol) |
| --- | --- | --- |
| C-C | methyl radical ([CH3]) + [CH]1COC2CCCCC2C1 | 91.3 |
| C-H | [CH2]C1COC2CCCCC2C1 + hydrogen atom ([H]) | 101.8 |
| C-H | C[C]1COC2CCCCC2C1 + hydrogen atom ([H]) | 98.3 |
| C-H | CC1[CH]OC2CCCCC2C1 + hydrogen atom ([H]) | 99.4 |
| C-H | CC1CO[C]2CCCCC2C1 + hydrogen atom ([H]) | 95.0 |
| C-H | CC1COC2[CH]CCCC2C1 + hydrogen atom ([H]) | 100.2 |
| C-H | CC1COC2C[CH]CCC2C1 + hydrogen atom ([H]) | 98.9 |
| C-H | CC1COC2CC[CH]CC2C1 + hydrogen atom ([H]) | 99.1 |
| C-H | CC1COC2CCC[CH]C2C1 + hydrogen atom ([H]) | 99.2 |
| C-H | CC1COC2CCCC[C]2C1 + hydrogen atom ([H]) | 98.7 |
| C-H | CC1[CH]C2CCCCC2OC1 + hydrogen atom ([H]) | 99.6 |

### OB(O)OCC1CC1

| bond | radicals formed | bond dissociation enthalpy (kcal/mol) |
| --- | --- | --- |
| B-O | hydroxyl radical ([OH]) + O[B]OCC1CC1 | 148.3 |
| B-O | O[B]O + [O]CC1CC1 | 135.9 |
| C-O | [O]B(O)O + [CH2]C1CC1 | 94.6 |
| C-C | [CH2]OB(O)O + [CH]1CC1 | 97.6 |
| O-H | [O]B(O)OCC1CC1 + hydrogen atom ([H]) | 119.8 |
| C-H | OB(O)O[CH]C1CC1 + hydrogen atom ([H]) | 95.1 |
| C-H | OB(O)OC[C]1CC1 + hydrogen atom ([H]) | 107.4 |
| C-H | OB(O)OCC1[CH]C1 + hydrogen atom ([H]) | 109.0 |

### COc1cccc(OC(=O)C2CCCC2(O)Cl)c1

| bond | radicals formed | bond dissociation enthalpy (kcal/mol) |
| --- | --- | --- |
| C-O | methyl radical ([CH3]) + [O]c1cccc(OC(=O)C2CCCC2(O)Cl)c1 | 66.2 |
| C-O | methoxy radical (C[O]) + O=C(Oc1c[c]ccc1)C1CCCC1(O)Cl | 102.7 |
| C-O | COc1c[c]ccc1 + [O]C(=O)C1CCCC1(O)Cl | 103.3 |
| C-O | COc1cccc([O])c1 + O=[C]C1CCCC1(O)Cl | 77.7 |
| C-C | COc1cccc(O[C]=O)c1 + OC1(Cl)[CH]CCC1 | 90.8 |
| C-O | COc1cccc(OC(=O)C2CCC[C]2Cl)c1 + hydroxyl radical ([OH]) | 98.1 |
| C-Cl | COc1cccc(OC(=O)C2CCC[C]2O)c1 + chlorine atom ([Cl]) | 83.8 |
| C-H | [CH2]Oc1cccc(OC(=O)C2CCCC2(O)Cl)c1 + hydrogen atom ([H]) | 98.3 |
| C-H | COc1[c]ccc(OC(=O)C2CCCC2(O)Cl)c1 + hydrogen atom ([H]) | 113.8 |
| C-H | COc1c[c]cc(OC(=O)C2CCCC2(O)Cl)c1 + hydrogen atom ([H]) | 113.1 |
| C-H | COc1cc[c]c(OC(=O)C2CCCC2(O)Cl)c1 + hydrogen atom ([H]) | 115.8 |
| C-H | COc1cccc(OC(=O)[C]2CCCC2(O)Cl)c1 + hydrogen atom ([H]) | 89.6 |
| C-H | COc1cccc(OC(=O)C2[CH]CCC2(O)Cl)c1 + hydrogen atom ([H]) | 98.1 |
| C-H | COc1cccc(OC(=O)C2C[CH]CC2(O)Cl)c1 + hydrogen atom ([H]) | 97.2 |
| C-H | COc1cccc(OC(=O)C2CC[CH]C2(O)Cl)c1 + hydrogen atom ([H]) | 96.9 |
| O-H | COc1cccc(OC(=O)C2CCCC2([O])Cl)c1 + hydrogen atom ([H]) | 108.7 |
| C-H | COc1[c]c(OC(=O)C2CCCC2(O)Cl)ccc1 + hydrogen atom ([H]) | 113.7 |

### CCNS(=O)(=O)c1cccc(C(C)C)c1

| bond | radicals formed | bond dissociation enthalpy (kcal/mol) |
| --- | --- | --- |
| C-C | methyl radical ([CH3]) + [CH2]NS(=O)(=O)c1cccc(C(C)C)c1 | 85.7 |
| C-N | ethyl radical ([CH2]C) + CC(C)c1cccc(S([NH])(=O)=O)c1 | 91.8 |
| N-S | CC[NH] + CC(C)c1cccc([S](=O)=O)c1 | 74.3 |
| C-S | CCN[S](=O)=O + CC(C)c1c[c]ccc1 | 85.3 |
| C-C | CCNS(=O)(=O)c1c[c]ccc1 + isopropyl radical (C[CH]C) | 101.8 |
| C-C | C[CH]c1cccc(S(=O)(=O)NCC)c1 + methyl radical ([CH3]) | 77.6 |
| C-H | [CH2]CNS(=O)(=O)c1cccc(C(C)C)c1 + hydrogen atom ([H]) | 102.2 |
| C-H | C[CH]NS(=O)(=O)c1cccc(C(C)C)c1 + hydrogen atom ([H]) | 94.4 |
| N-H | CC[N]S(=O)(=O)c1cccc(C(C)C)c1 + hydrogen atom ([H]) | 100.9 |
| C-H | CCNS(=O)(=O)c1[c]ccc(C(C)C)c1 + hydrogen atom ([H]) | 114.5 |
| C-H | CCNS(=O)(=O)c1c[c]cc(C(C)C)c1 + hydrogen atom ([H]) | 112.9 |
| C-H | CCNS(=O)(=O)c1cc[c]c(C(C)C)c1 + hydrogen atom ([H]) | 112.9 |
| C-H | CCNS(=O)(=O)c1cccc([C](C)C)c1 + hydrogen atom ([H]) | 87.0 |
| C-H | [CH2]C(C)c1cccc(S(=O)(=O)NCC)c1 + hydrogen atom ([H]) | 101.8 |
| C-H | CCNS(=O)(=O)c1[c]c(C(C)C)ccc1 + hydrogen atom ([H]) | 113.5 |